Enthalpies of homolysis of Cc1ccc(CC(O)C(O)C(=O)O)cc1, calculated (gas phase, 298.15 K, machine-learned potential, ±3 kJ/mol)

| bond | radicals formed | enthalpy of homolysis (kJ/mol) |
| --- | --- | --- |
| C-C | Cc1ccc(C[CH]O)cc1 + O=C(O)[CH]O | 312.5 |
| C-C | [CH2]c1ccc(C)cc1 + O=C(O)C(O)[CH]O | 320.1 |
| C-H | Cc1ccc(CC(O)[C](O)C(=O)O)cc1 + hydrogen atom ([H]) | 358.4 |
| C-C | Cc1ccc(CC(O)[CH]O)cc1 + O=[C]O | 375.2 |
| C-H | [CH2]c1ccc(CC(O)C(O)C(=O)O)cc1 + hydrogen atom ([H]) | 375.5 |
| C-H | Cc1ccc([CH]C(O)C(O)C(=O)O)cc1 + hydrogen atom ([H]) | 381.6 |
| C-O | Cc1ccc(CC(O)[CH]C(=O)O)cc1 + hydroxyl radical ([OH]) | 385.1 |
| C-H | Cc1ccc(C[C](O)C(O)C(=O)O)cc1 + hydrogen atom ([H]) | 403.8 |
| C-O | Cc1ccc(C[CH]C(O)C(=O)O)cc1 + hydroxyl radical ([OH]) | 413.9 |
| C-C | methyl radical ([CH3]) + O=C(O)C(O)C(O)Cc1cc[c]cc1 | 433.9 |
| C-C | Cc1cc[c]cc1 + [CH2]C(O)C(O)C(=O)O | 444.0 |
| O-H | Cc1ccc(CC([O])C(O)C(=O)O)cc1 + hydrogen atom ([H]) | 454.3 |
| O-H | Cc1ccc(CC(O)C([O])C(=O)O)cc1 + hydrogen atom ([H]) | 461.0 |
| C-O | Cc1ccc(CC(O)C(O)[C]=O)cc1 + hydroxyl radical ([OH]) | 466.7 |
| C-H | Cc1c[c]c(CC(O)C(O)C(=O)O)cc1 + hydrogen atom ([H]) | 470.0 |
| O-H | Cc1ccc(CC(O)C(O)C([O])=O)cc1 + hydrogen atom ([H]) | 471.6 |
| C-H | Cc1[c]cc(CC(O)C(O)C(=O)O)cc1 + hydrogen atom ([H]) | 471.9 |